## Calculated conformers of CCO[C@H]1C[C@H]2[C@H](N)[C@@]2(OC)[C@@H]1[Si](C)(C)C (isolated molecules, atoms numbered as in the SMILES, hydrogens last, from a machine-learned potential, ±0.4 kJ/mol)

conformer	shape	energy above the lowest (kJ/mol)
1	C1-C2-O3-C4 179°; C2-O3-C4-C5 163°; C6-C7-N8-H27 -40°; C7-C9-O10-C11 77°; C9-C12-Si13-C14 69°	0.0
2	C1-C2-O3-C4 178°; C2-O3-C4-C5 80°; C6-C7-N8-H27 -41°; C7-C9-O10-C11 77°; C9-C12-Si13-C14 -172°	1.4
3	C1-C2-O3-C4 179°; C2-O3-C4-C5 164°; C6-C7-N8-H27 -172°; C7-C9-O10-C11 71°; C9-C12-Si13-C14 -53°	4.6
4	C1-C2-O3-C4 179°; C2-O3-C4-C5 81°; C6-C7-N8-H27 -144°; C7-C9-O10-C11 -77°; C9-C12-Si13-C14 -173°	9.9